## Bond dissociation enthalpy by substituent, computed (isolated molecules, 298.15 K, machine-learned potential, ±0.5 kcal/mol)

substituent: molecule | product | bond dissociation enthalpy (kcal/mol)
methylsulfonyl: CS(=O)(=O)C(=O)CC(=O)CC#N | [CH2]C(=O)S(C)(=O)=O + N#CC[C]=O | 78.1
H: N#CCC(=O)CC=O | N#CC[C]=O + [CH2]C=O | 78.3
silyl: N#CCC(=O)CC(=O)[SiH3] | N#CC[C]=O + [CH2]C(=O)[SiH3] | 78.6
acetoxy: CC(=O)OC(=O)CC(=O)CC#N | [CH2]C(=O)OC(C)=O + N#CC[C]=O | 81.0
hydroxy: N#CCC(=O)CC(=O)O | N#CC[C]=O + [CH2]C(=O)O | 81.2
cyclobutyl: N#CCC(=O)CC(=O)C1CCC1 | N#CC[C]=O + [CH2]C(=O)C1CCC1 | 81.9